**Isomers (computed, isolated molecules, 298.15 K)**

**C4H9BO3 (±0.8 kJ/mol)**

isomer: relative enthalpy (kJ/mol)
- CO/C=C(/C)B(O)O: 0.0
- CO/C=C(\C)B(O)O: 5.2

**C13H15NO (±3 kJ/mol)**

- NC(=O)c1cccc(/C=C/CC2CC2)c1: 108.4
- C#Cc1cccc(C(=O)NCC(C)C)c1: 144.6
- O=C1C[C@H](c2ccccc2)CN1C1CC1: 91.2
- CC(=O)c1ccc2c(C(C)C)c[nH]c2c1: 0.0
- CN(C)c1cccc2ccc(CO)cc12: 76.5
- CC(=O)[C@H]1C[C@@H]1/C=C/c1ccc(N)cc1: 137.7
- COCc1ccc(-c2ccc(C)cc2)[nH]1: 86.6
- CC(=O)C1=CCC[C@H]1c1ccc(N)cc1: 61.5
- CC(=O)C[C@H](C#N)Cc1ccc(C)cc1: 39.5
- CC#CCN(C=O)CCc1ccccc1: 191.4
- CC(C)c1ccc2ccc(CO)nc2c1: 7.1
- N#Cc1ccc([C@H](O)CC2CCC2)cc1: 139.4